Heats of reaction (calculated, isolated molecules, 298.15 K, from a machine-learned potential, ±3 kJ/mol)

reaction	type	ΔH (kJ/mol)
C=CC(CC)N=C=O + [H][H] = CCC(CC)N=C=O	hydrogenation of the C=C bond	-133
C=CC(CCO)N=C=O + C = C=CCN=C=O + CCCO	exchange of groups with methane	29
C=CC(CCl)N=C=O = C=CC(=C)N=C=O + Cl	loss of hydrogen chloride	31
C=CC(N=C=O)C(=O)O + O = CC(O)C(N=C=O)C(=O)O	addition of water to the C=C bond	-56
C=CC(N=C=O)C(N)=O + Cl = CC(Cl)C(N=C=O)C(N)=O	addition of hydrogen chloride to the C=C bond	-79
C=CC(N=C=O)P(C)C + C=CC=C = CP(C)C(N=C=O)C1CC=CCC1	Diels-Alder reaction with 1,3-butadiene	-164
C=CC(N=C=O)[N+](=O)[O-] + O = CC(O)C(N=C=O)[N+](=O)[O-]	addition of water to the C=C bond	-59
C#CC(C=C)OC#N + O = C#CC(OC#N)C(C)O	addition of water to the C=C bond	-60